Computed reaction thermochemistry (isolated molecules, 298.15 K, ±0.7 kcal/mol)

reaction	heat of reaction (kcal/mol)
NC(=O)N1CC(S(=O)(=O)CCl)CC1=O + hydrogen chloride, Cl ⇌ CS(=O)(=O)C1CC(=O)N(C(N)=O)C1 + chlorine, ClCl	22.4
CS(=O)(=O)C1(Cl)CC(=O)N(C(N)=O)C1 + hydrogen chloride, Cl ⇌ CS(=O)(=O)C1CC(=O)N(C(N)=O)C1 + chlorine, ClCl	26.4
CS(=O)(=O)C1CC(=O)N(C(=O)O)C1 + ammonia, N ⇌ CS(=O)(=O)C1CC(=O)N(C(N)=O)C1 + water, O	-4.0
Cc1cc([N+](=O)[O-])cc(S(=O)(=O)NCN)c1 + water, O ⇌ Cc1cccc(S(=O)(=O)NCN)c1 + nitric acid, O[N+](=O)[O-]	27.4
Cc1ccc([N+](=O)[O-])c(S(=O)(=O)NCN)c1 + water, O ⇌ Cc1cccc(S(=O)(=O)NCN)c1 + nitric acid, O[N+](=O)[O-]	22.9
Cc1cc(S(=O)(=O)NCN)ccc1Cl + hydrogen chloride, Cl ⇌ Cc1cccc(S(=O)(=O)NCN)c1 + chlorine, ClCl	28.4
NCNS(=O)(=O)c1cccc(CCl)c1 + hydrogen chloride, Cl ⇌ Cc1cccc(S(=O)(=O)NCN)c1 + chlorine, ClCl	25.3
Cc1ccc(Cl)c(S(=O)(=O)NCN)c1 + hydrogen chloride, Cl ⇌ Cc1cccc(S(=O)(=O)NCN)c1 + chlorine, ClCl	25.7
Cc1cccc(S(=O)(=O)NC(N)Cl)c1 + hydrogen chloride, Cl ⇌ Cc1cccc(S(=O)(=O)NCN)c1 + chlorine, ClCl	31.2
CC(=O)C1CCCC(C(C)O)O1 ⇌ C=CC1CCCC(C(C)=O)O1 + water, O	14.5
C=CC1CCCC(C(C)(O)OC)O1 ⇌ C=CC1CCCC(C(C)=O)O1 + methanol, CO	9.4
CCC1CCCC(C(C)=O)O1 ⇌ C=CC1CCCC(C(C)=O)O1 + hydrogen, [H][H]	31.7
C=CC1CCCC(C(C)=NO)O1 + water, O ⇌ C=CC1CCCC(C(C)=O)O1 + hydroxylamine, NO	10.6
CC(=O)C1CCCC(C(C)Br)O1 ⇌ C=CC1CCCC(C(C)=O)O1 + hydrogen bromide, Br	19.5
C=CC1CCCC(C=O)O1 + ethane, CC ⇌ C=CC1CCCC(C(C)=O)O1 + methane, C	-10.5
C=CC1CCCC(C(C)(O)O)O1 ⇌ C=CC1CCCC(C(C)=O)O1 + water, O	6.9
C=CC1CC(Cl)CC(C(C)=O)O1 + hydrogen chloride, Cl ⇌ C=CC1CCCC(C(C)=O)O1 + chlorine, ClCl	31.0
COCC(=O)O + COc1cccc(N)c1 ⇌ COCC(=O)Nc1cccc(OC)c1 + water, O	-6.6
COc1cccc(NC(=O)C(Cl)OC)c1 + hydrogen chloride, Cl ⇌ COCC(=O)Nc1cccc(OC)c1 + chlorine, ClCl	29.2
COCC(=O)Nc1cccc(OCCl)c1 + hydrogen chloride, Cl ⇌ COCC(=O)Nc1cccc(OC)c1 + chlorine, ClCl	29.4
dimethyl ether, COC + COc1cccc(NC(C)=O)c1 ⇌ COCC(=O)Nc1cccc(OC)c1 + methane, C	-6.2
COCC(=O)Nc1cccc(OC)c1Cl + hydrogen chloride, Cl ⇌ COCC(=O)Nc1cccc(OC)c1 + chlorine, ClCl	27.4
COCC(=O)Nc1cc(OC)cc([N+](=O)[O-])c1 + water, O ⇌ COCC(=O)Nc1cccc(OC)c1 + nitric acid, O[N+](=O)[O-]	30.2
COCC(=O)Nc1cc(Cl)cc(OC)c1 + hydrogen chloride, Cl ⇌ COCC(=O)Nc1cccc(OC)c1 + chlorine, ClCl	28.7
CCOC + COc1cccc(NC=O)c1 ⇌ COCC(=O)Nc1cccc(OC)c1 + methane, C	-9.0
CC(C)c1csc([N+](=O)[O-])c1C1CC1 + water, O ⇌ CC(C)c1cscc1C1CC1 + nitric acid, O[N+](=O)[O-]	24.7
CC(C)c1c(C2CC2)csc1Cl + hydrogen chloride, Cl ⇌ CC(C)c1cscc1C1CC1 + chlorine, ClCl	25.1
CCCc1cscc1C(C)C ⇌ CC(C)c1cscc1C1CC1 + hydrogen, [H][H]	35.7
CC(C)c1cscc1C(C)C ⇌ CC(C)c1cscc1C1CC1 + hydrogen, [H][H]	36.6
CC(C)c1cscc1C1CC1Cl + hydrogen chloride, Cl ⇌ CC(C)c1cscc1C1CC1 + chlorine, ClCl	28.9
CC(C)c1c(C2CC2)csc1[N+](=O)[O-] + water, O ⇌ CC(C)c1cscc1C1CC1 + nitric acid, O[N+](=O)[O-]	24.3
CC(C)c1csc(Cl)c1C1CC1 + hydrogen chloride, Cl ⇌ CC(C)c1cscc1C1CC1 + chlorine, ClCl	24.9
propane, CCC + Cc1cscc1C1CC1 ⇌ CC(C)c1cscc1C1CC1 + methane, C	-3.6
O=C=C(Cc1ccc(Cl)c(Cl)c1)c1ccc(Cl)cc1 + hydrogen chloride, Cl ⇌ O=C=C(Cc1ccc(Cl)cc1)c1ccc(Cl)cc1 + chlorine, ClCl	27.2
O=C=C(Cc1ccc(Cl)cc1Cl)c1ccc(Cl)cc1 + hydrogen chloride, Cl ⇌ O=C=C(Cc1ccc(Cl)cc1)c1ccc(Cl)cc1 + chlorine, ClCl	29.2
O=C=C(Cc1ccc(Cl)cc1[N+](=O)[O-])c1ccc(Cl)cc1 + water, O ⇌ O=C=C(Cc1ccc(Cl)cc1)c1ccc(Cl)cc1 + nitric acid, O[N+](=O)[O-]	26.5
CC(=C=O)c1ccc(Cl)cc1 + Cc1ccc(Cl)cc1 ⇌ O=C=C(Cc1ccc(Cl)cc1)c1ccc(Cl)cc1 + methane, C	-2.9
O=C=C(Cc1ccc(Cl)cc1)c1ccc(Cl)cc1[N+](=O)[O-] + water, O ⇌ O=C=C(Cc1ccc(Cl)cc1)c1ccc(Cl)cc1 + nitric acid, O[N+](=O)[O-]	24.5
O=C=C(c1ccc(Cl)cc1)C(Cl)c1ccc(Cl)cc1 + hydrogen chloride, Cl ⇌ O=C=C(Cc1ccc(Cl)cc1)c1ccc(Cl)cc1 + chlorine, ClCl	26.9
CCc1ccc(Cl)cc1 + O=C=Cc1ccc(Cl)cc1 ⇌ O=C=C(Cc1ccc(Cl)cc1)c1ccc(Cl)cc1 + methane, C	-3.4
N#CCC(Cl)CC(=O)CC(=O)O ⇌ N#CCC=CC(=O)CC(=O)O + hydrogen chloride, Cl	15.0
NC(=O)CC=CC(=O)CC(=O)O ⇌ N#CCC=CC(=O)CC(=O)O + water, O	20.2
N#CCCCC(=O)CC(=O)O ⇌ N#CCC=CC(=O)CC(=O)O + hydrogen, [H][H]	30.8
CC(=O)C=CCC#N + acetic acid, CC(=O)O ⇌ N#CCC=CC(=O)CC(=O)O + methane, C	1.0
N#CCC=CC(=O)C(Cl)C(=O)O + hydrogen chloride, Cl ⇌ N#CCC=CC(=O)CC(=O)O + chlorine, ClCl	21.6
COC(=O)CC(=O)C=CCC#N + water, O ⇌ N#CCC=CC(=O)CC(=O)O + methanol, CO	5.2
N#CCCC(Cl)C(=O)CC(=O)O ⇌ N#CCC=CC(=O)CC(=O)O + hydrogen chloride, Cl	13.3
N#CCC=CC(O)CC(=O)O ⇌ N#CCC=CC(=O)CC(=O)O + hydrogen, [H][H]	15.7
CSC1CC(Cl)CCC1C(F)F ⇌ CSC1C=CCCC1C(F)F + hydrogen chloride, Cl	14.9
CSC1C=CCCC1(Cl)C(F)F + hydrogen chloride, Cl ⇌ CSC1C=CCCC1C(F)F + chlorine, ClCl	27.6
CSC1C=CCCC1C + FCF ⇌ CSC1C=CCCC1C(F)F + methane, C	-8.8
CSC1C(Br)CCCC1C(F)F ⇌ CSC1C=CCCC1C(F)F + hydrogen bromide, Br	16.2
CSC1C(Br)C(Br)CCC1C(F)F ⇌ CSC1C=CCCC1C(F)F + bromine, BrBr	27.9
CS(=O)C1C=CCCC1C(F)F + water, O ⇌ CSC1C=CCCC1C(F)F + hydrogen peroxide, OO	50.8
CSC1CCCCC1C(F)F ⇌ CSC1C=CCCC1C(F)F + hydrogen, [H][H]	27.5
CSC1C(O)CCCC1C(F)F ⇌ CSC1C=CCCC1C(F)F + water, O	11.4